Isomers of C12H15N5OS, calculated (isolated molecules, 298.15 K, ±0.04 eV)

isomer,ΔH relative to the lowest isomer listed (eV)
CC(=O)[C@@](CN(C)C)(c1ccccn1)c1nnns1,2.023
CC(=O)C[C@@H](C)c1ncccc1CNc1nnsn1,0.719
C[C@@H](NC(=O)c1ncncn1)[C@H]1CCC[C@H](C#N)S1,0.000